Computed positions (Å), relaxed molecules. Atoms in the order of the SMILES, hydrogens last

20
C6H10O4
O 1.815 -1.117 -1.584
C 0.698 -0.958 -1.168
O -0.115 -1.969 -0.842
C -1.335 -1.471 -0.258
C -1.104 0.010 0.071
C -0.748 0.209 1.540
O 0.331 -0.596 1.957
C 0.007 0.369 -0.924
C 1.020 1.453 -0.576
O 1.993 1.017 0.364
H -2.133 -1.616 -0.984
H -1.526 -2.071 0.628
H -2.006 0.587 -0.135
H -0.551 1.267 1.737
H -1.608 -0.080 2.145
H 1.131 -0.159 1.636
H -0.457 0.638 -1.878
H 0.520 2.312 -0.132
H 1.513 1.783 -1.490
H 2.553 0.388 -0.105

Bonds of each atom but hydrogen, with their lengths:
O1: C2 1.203
C2: O1 1.203, O3 1.338, C8 1.516
O3: C2 1.338, C4 1.441
C4: O3 1.441, C5 1.535, H11 1.089, H12 1.087
C5: C4 1.535, C6 1.525, C8 1.534, H13 1.090
C6: C5 1.525, O7 1.409, H14 1.094, H15 1.090
O7: C6 1.409, H16 0.966
C8: C2 1.516, C5 1.534, C9 1.524, H17 1.094
C9: C8 1.524, O10 1.421, H18 1.089, H19 1.090
O10: C9 1.421, H20 0.964

Double bond: O1=C2

SMILES: O=C1OC[C@@H](CO)[C@H]1CO


29
C14H12O2S
C -2.662 2.947 -2.536
O -3.128 2.339 -1.329
C -2.200 1.604 -0.683
O -1.077 1.465 -1.105
C -2.790 1.073 0.560
C -2.207 0.368 1.549
C -0.859 -0.182 1.725
C -0.414 -0.372 3.040
C 0.848 -0.891 3.289
C 1.679 -1.242 2.233
C 1.242 -1.090 0.913
C 2.096 -1.436 -0.226
C 2.060 -0.905 -1.490
C 3.043 -1.455 -2.352
C 3.814 -2.396 -1.730
S 3.345 -2.619 -0.100
C -0.032 -0.573 0.673
H -2.355 2.185 -3.248
H -1.818 3.599 -2.329
H -3.501 3.515 -2.920
H -3.822 1.362 0.701
H -2.852 0.190 2.404
H -1.061 -0.102 3.865
H 1.189 -1.020 4.306
H 2.671 -1.626 2.429
H 1.365 -0.127 -1.775
H 3.179 -1.161 -3.381
H 4.627 -2.969 -2.142
H -0.379 -0.478 -0.341

Bonds of each atom but hydrogen, with their lengths:
C1: O2 1.430, H18 1.087, H19 1.086, H20 1.084
O2: C1 1.430, C3 1.349
C3: O2 1.349, O4 1.208, C5 1.475
O4: C3 1.208
C5: C3 1.475, C6 1.347, H21 1.081
C6: C5 1.347, C7 1.466, H22 1.086
C7: C6 1.466, C8 1.401, C17 1.394
C8: C7 1.401, C9 1.387, H23 1.083
C9: C8 1.387, C10 1.389, H24 1.080
C10: C9 1.389, C11 1.399, H25 1.082
C11: C10 1.399, C12 1.465, C17 1.396
C12: C11 1.465, C13 1.371, S16 1.725
C13: C12 1.371, C14 1.418, H26 1.081
C14: C13 1.418, C15 1.366, H27 1.079
C15: C14 1.366, S16 1.711, H28 1.077
S16: C12 1.725, C15 1.711
C17: C7 1.394, C11 1.396, H29 1.076

Double bonds: C3=O4, C5=C6
Aromatic bonds: C7:C8, C7:C17, C8:C9, C9:C10, C10:C11, C11:C17, C12:C13, C12:S16, C13:C14, C14:C15, C15:S16

SMILES: COC(=O)/C=C\c1cccc(-c2cccs2)c1


21
C7H11FO2
C -0.991 0.779 -1.659
C -0.027 1.208 -0.841
C -0.187 2.430 0.014
C 1.271 0.453 -0.736
C 1.504 -0.191 0.629
F 1.841 0.764 1.561
C 0.259 -0.913 1.108
O -0.446 -0.564 2.011
O 0.046 -1.990 0.339
C -1.172 -2.688 0.628
H -1.929 1.309 -1.742
H -0.861 -0.108 -2.265
H -1.126 2.933 -0.203
H 0.633 3.129 -0.157
H -0.166 2.166 1.071
H 2.120 1.114 -0.917
H 1.296 -0.342 -1.481
H 2.327 -0.903 0.570
H -1.223 -3.495 -0.092
H -1.152 -3.075 1.643
H -2.018 -2.016 0.517

Bonds of each atom but hydrogen, with their lengths:
C1: C2 1.335, H11 1.081, H12 1.082
C2: C1 1.335, C3 1.500, C4 1.505
C3: C2 1.500, H13 1.087, H14 1.091, H15 1.090
C4: C2 1.505, C5 1.527, H16 1.091, H17 1.090
C5: C4 1.527, F6 1.376, C7 1.517, H18 1.090
F6: C5 1.376
C7: C5 1.517, O8 1.198, O9 1.340
O8: C7 1.198
O9: C7 1.340, C10 1.433
C10: O9 1.433, H19 1.083, H20 1.086, H21 1.086

Double bonds: C1=C2, C7=O8

SMILES: C=C(C)C[C@@H](F)C(=O)OC


30
C11H18O
O -1.136 -2.638 2.058
C -0.320 -3.206 1.046
C 0.739 -2.246 0.524
C 0.166 -0.930 0.070
C 0.630 0.225 0.565
C 0.139 1.597 0.272
C 0.032 2.600 1.449
C 0.508 3.713 0.492
C 1.101 2.609 -0.407
C -0.950 -1.021 -0.914
C -0.694 -1.666 -2.254
C -0.967 -0.192 -2.166
H -0.567 -2.178 2.679
H -1.001 -3.486 0.244
H 0.163 -4.118 1.406
H 1.247 -2.745 -0.307
H 1.490 -2.072 1.299
H 1.459 0.174 1.270
H -0.804 1.569 -0.269
H 0.791 2.382 2.203
H -0.935 2.708 1.936
H -0.336 4.204 0.010
H 1.182 4.471 0.884
H 1.034 2.724 -1.488
H 2.135 2.392 -0.134
H -1.917 -1.243 -0.478
H -1.458 -2.307 -2.666
H 0.321 -1.965 -2.473
H -1.919 0.173 -2.522
H -0.132 0.474 -2.329

Bonds of each atom but hydrogen, with their lengths:
O1: C2 1.419, H13 0.960
C2: O1 1.419, C3 1.522, H14 1.089, H15 1.093
C3: C2 1.522, C4 1.505, H16 1.094, H17 1.093
C4: C3 1.505, C5 1.340, C10 1.491
C5: C4 1.340, C6 1.486, H18 1.089
C6: C5 1.486, C7 1.550, C9 1.553, H19 1.088
C7: C6 1.550, C8 1.543, H20 1.092, H21 1.088
C8: C7 1.543, C9 1.542, H22 1.089, H23 1.087
C9: C6 1.553, C8 1.542, H24 1.089, H25 1.091
C10: C4 1.491, C11 1.509, C12 1.502, H26 1.084
C11: C10 1.509, C12 1.502, H27 1.079, H28 1.081
C12: C10 1.502, C11 1.502, H29 1.080, H30 1.080

Double bond: C4=C5

SMILES: OCC/C(=C/C1CCC1)C1CC1


23
C8H10F2O3
C -0.663 -3.807 0.290
C 0.391 -2.885 0.832
O 1.575 -3.085 0.700
C -0.096 -1.642 1.583
C -0.452 -0.565 0.610
O -1.653 -0.696 0.070
C 0.397 0.446 0.272
C 0.003 1.421 -0.705
O -1.110 1.399 -1.255
C 0.976 2.509 -1.097
C 0.320 3.863 -1.019
F 0.061 4.168 0.281
F 1.173 4.811 -1.486
H -0.207 -4.548 -0.358
H -1.156 -4.305 1.126
H -1.425 -3.239 -0.241
H 0.711 -1.307 2.227
H -0.981 -1.882 2.172
H -1.751 0.066 -0.564
H 1.368 0.503 0.738
H 1.274 2.337 -2.131
H 1.864 2.511 -0.468
H -0.613 3.928 -1.573

Bonds of each atom but hydrogen, with their lengths:
C1: C2 1.502, H14 1.085, H15 1.091, H16 1.089
C2: C1 1.502, O3 1.208, C4 1.532
O3: C2 1.208
C4: C2 1.532, C5 1.494, H17 1.085, H18 1.090
C5: C4 1.494, O6 1.323, C7 1.363
O6: C5 1.323, H19 0.996
C7: C5 1.363, C8 1.435, H20 1.079
C8: C7 1.435, O9 1.242, C10 1.511
O9: C8 1.242
C10: C8 1.511, C11 1.507, H21 1.090, H22 1.088
C11: C10 1.507, F12 1.360, F13 1.358, H23 1.087
F12: C11 1.360
F13: C11 1.358

Double bonds: C2=O3, C5=C7, C8=O9

SMILES: CC(=O)C/C(O)=C/C(=O)CC(F)F


31
C14H16O
C 1.043 -2.494 3.063
C 0.714 -1.174 2.427
C -0.430 -1.018 1.645
C -0.754 0.210 1.081
C 0.068 1.323 1.277
C -0.241 2.634 0.693
C -0.836 2.873 -0.484
C -1.237 1.859 -1.506
O -2.377 1.831 -1.921
C -0.146 0.986 -2.091
C -0.667 -0.183 -2.875
C 0.272 -1.297 -3.233
C -0.803 -1.519 -2.202
C 1.202 1.173 2.080
C 1.524 -0.057 2.636
H 0.617 -3.320 2.499
H 2.121 -2.640 3.125
H 0.645 -2.544 4.078
H -1.082 -1.866 1.481
H -1.662 0.309 0.502
H 0.016 3.491 1.307
H -1.099 3.891 -0.741
H 0.443 1.653 -2.732
H 0.531 0.662 -1.297
H -1.430 0.062 -3.599
H 1.291 -1.224 -2.881
H 0.158 -1.768 -4.196
H -1.644 -2.139 -2.469
H -0.490 -1.588 -1.171
H 1.843 2.027 2.258
H 2.415 -0.153 3.243

Bonds of each atom but hydrogen, with their lengths:
C1: C2 1.502, H16 1.087, H17 1.090, H18 1.091
C2: C1 1.502, C3 1.394, C15 1.396
C3: C2 1.394, C4 1.390, H19 1.082
C4: C3 1.390, C5 1.397, H20 1.081
C5: C4 1.397, C6 1.468, C14 1.398
C6: C5 1.468, C7 1.340, H21 1.085
C7: C6 1.340, C8 1.494, H22 1.082
C8: C7 1.494, O9 1.214, C10 1.515
O9: C8 1.214
C10: C8 1.515, C11 1.501, H23 1.097, H24 1.093
C11: C10 1.501, C12 1.500, C13 1.502, H25 1.080
C12: C11 1.500, C13 1.506, H26 1.081, H27 1.078
C13: C11 1.502, C12 1.506, H28 1.078, H29 1.080
C14: C5 1.398, C15 1.388, H30 1.083
C15: C2 1.396, C14 1.388, H31 1.082

Double bonds: C6=C7, C8=O9
Aromatic bonds: C2:C3, C2:C15, C3:C4, C4:C5, C5:C14, C14:C15

SMILES: Cc1ccc(/C=C\C(=O)CC2CC2)cc1


31
C12H14ClNO3
C -0.933 -2.324 -2.493
O -1.457 -1.605 -1.377
C -0.680 -0.603 -0.912
C -1.336 0.072 0.266
C -0.693 -0.307 1.578
C -0.408 -1.639 1.878
C 0.172 -1.992 3.089
C 0.470 -1.000 4.012
Cl 1.198 -1.432 5.524
C 0.196 0.333 3.742
C -0.382 0.669 2.523
N 0.438 -0.358 -1.455
C 1.268 0.709 -0.929
C 1.559 1.711 -2.033
C 0.342 2.515 -2.392
O -0.619 2.688 -1.687
O 0.448 3.072 -3.614
H -1.672 -3.086 -2.716
H -0.794 -1.659 -3.342
H 0.024 -2.774 -2.242
H -1.293 1.149 0.121
H -2.385 -0.223 0.268
H -0.643 -2.411 1.156
H 0.393 -3.024 3.318
H 0.436 1.092 4.472
H -0.592 1.709 2.305
H 0.833 1.228 -0.073
H 2.211 0.270 -0.604
H 2.325 2.421 -1.714
H 1.931 1.209 -2.924
H -0.356 3.590 -3.747

Bonds of each atom but hydrogen, with their lengths:
C1: O2 1.427, H18 1.085, H19 1.087, H20 1.087
O2: C1 1.427, C3 1.351
C3: O2 1.351, C4 1.508, N12 1.267
C4: C3 1.508, C5 1.509, H21 1.088, H22 1.090
C5: C4 1.509, C6 1.395, C11 1.394
C6: C5 1.395, C7 1.388, H23 1.083
C7: C6 1.388, C8 1.387, H24 1.080
C8: C7 1.387, Cl9 1.733, C10 1.387
Cl9: C8 1.733
C10: C8 1.387, C11 1.390, H25 1.080
C11: C5 1.394, C10 1.390, H26 1.083
N12: C3 1.267, C13 1.451
C13: N12 1.451, C14 1.519, H27 1.091, H28 1.090
C14: C13 1.519, C15 1.502, H29 1.092, H30 1.088
C15: C14 1.502, O16 1.204, O17 1.347
O16: C15 1.204
O17: C15 1.347, H31 0.966

Double bonds: C3=N12, C15=O16
Aromatic bonds: C5:C6, C5:C11, C6:C7, C7:C8, C8:C10, C10:C11

SMILES: CO/C(Cc1ccc(Cl)cc1)=N/CCC(=O)O